Tautomers, computed (isolated molecules, 298.15 K, from a machine-learned potential, ±0.04 eV):

tautomer A: tautomer B, ΔH (A to B) (eV), ΔG (A to B) (eV)
O=C(Nc1cccnc1)Nc1nnnc2cnc(C(F)F)cc12: OC(=Nc1cccnc1)Nc1nnnc2cnc(C(F)F)cc12, 0.632, 0.635
O=C(Nc1cccnc1)Nc1nnnc2cnc(C(F)F)cc12: OC(=Nc1cccnc1)N=c1[nH]nnc2cnc(C(F)F)cc12, 0.491, 0.503
O=C(Nc1cccnc1)Nc1nnnc2cnc(C(F)F)cc12: OC(=Nc1cccnc1)N=c1nn[nH]c2cnc(C(F)F)cc12, 1.058, 1.055
O=C(Nc1cccnc1)Nc1nnnc2cnc(C(F)F)cc12: O=C(N=c1[nH]nnc2cnc(C(F)F)cc12)Nc1cccnc1, -0.137, -0.132
O=C(Nc1cccnn1)NC1CCCC(B(O)O)C1: OB(O)C1CCCC(N=C(O)Nc2cccnn2)C1, 1.228, 1.172
O=C(Nc1cccnn1)NC1CCCC(B(O)O)C1: OB(O)C1CCCC(NC(O)=Nc2cccnn2)C1, 0.440, 0.402
O=C(Nc1cccnn1)NC1CCCC(B(O)O)C1: OB(O)C1CCCC(N=C(O)N=c2cccn[nH]2)C1, 1.235, 1.199
O=C(Nc1cccnn1)NC1CCCC(B(O)O)C1: O=C(N=c1cccn[nH]1)NC1CCCC(B(O)O)C1, 0.059, 0.082
O=C(Nc1cccnn1)c1ccccc1Cl: O=C(N=c1cccn[nH]1)c1ccccc1Cl, 0.194, 0.217
O=C(Nc1cccnn1)c1ccccc1Cl: OC(=Nc1cccnn1)c1ccccc1Cl, 0.291, 0.312
O=C(Nc1ccco1)c1cc(N=Cc2ccccc2)co1: OC(=Nc1ccco1)c1cc(N=Cc2ccccc2)co1, 0.405, 0.418
O=C(Nc1ccco1)c1cc(N=Cc2ccccc2)co1: O=C(N=C1CC=CO1)c1cc(N=Cc2ccccc2)co1, 0.549, 0.562
O=C(Nc1ccco1)c1ccccc1: OC(=Nc1ccco1)c1ccccc1, 0.257, 0.275
O=C(Nc1ccco1)c1ccccc1: O=C(N=C1CC=CO1)c1ccccc1, 0.391, 0.408
O=C(Nc1ccncc1)C1(C=NO)CCCN1C#Cn1ncnn1: O=C(N=c1cc[nH]cc1)C1(C=NO)CCCN1C#Cn1ncnn1, 0.602, 0.617
O=C(Nc1ccncc1)C1(C=NO)CCCN1C#Cn1ncnn1: O=NCC1(C(=O)N=c2cc[nH]cc2)CCCN1C#Cn1ncnn1, 1.136, 1.159
O=C(Nc1ccncc1)C1(C=NO)CCCN1C#Cn1ncnn1: O=NCC1(C(O)=Nc2ccncc2)CCCN1C#Cn1ncnn1, 1.171, 1.160
O=C(Nc1ccncc1)C1(C=NO)CCCN1C#Cn1ncnn1: ON=CC1(C(O)=Nc2ccncc2)CCCN1C#Cn1ncnn1, 0.531, 0.537
O=C(Nc1ccncc1)Nc1cncnc1: OC(=Nc1cncnc1)Nc1ccncc1, 0.498, 0.511
O=C(Nc1ccncc1)Nc1cncnc1: OC(=Nc1ccncc1)Nc1cncnc1, 0.535, 0.542
O=C(Nc1ccncc1)Nc1cncnc1: OC(=Nc1cncnc1)N=c1cc[nH]cc1, 0.911, 0.948
O=C(Nc1ccncc1)Nc1cncnc1: O=C(N=c1cc[nH]cc1)Nc1cncnc1, 0.319, 0.342
O=C(Nc1ccncn1)c1ccccc1: O=C(N=c1ccnc[nH]1)c1ccccc1, 0.273, 0.296
O=C(Nc1ccncn1)c1ccccc1: OC(=Nc1ccncn1)c1ccccc1, 0.234, 0.255
O=C(Nc1ccncn1)c1ccccc1: O=C(N=c1cc[nH]cn1)c1ccccc1, 0.894, 0.885